## Conformers of O=C(O)CSSCc1ccc(F)cc1, computed (isolated molecules, atoms numbered as in the SMILES, hydrogens last, ±0.004 eV)

conformer: shape, energy above the lowest (eV)
- 1: O1-C2-O3-H15 1°; O1-C2-C4-S5 -113°; C2-C4-S5-S6 50°; C4-S5-S6-C7 87°; S5-S6-C7-C8 -56°, 0.000
- 2: O1-C2-O3-H15 0°; O1-C2-C4-S5 3°; C2-C4-S5-S6 -78°; C4-S5-S6-C7 94°; S5-S6-C7-C8 59°, 0.013
- 3: O1-C2-O3-H15 1°; O1-C2-C4-S5 -88°; C2-C4-S5-S6 91°; C4-S5-S6-C7 -84°; S5-S6-C7-C8 -51°, 0.015
- 4: O1-C2-O3-H15 -1°; O1-C2-C4-S5 91°; C2-C4-S5-S6 -75°; C4-S5-S6-C7 92°; S5-S6-C7-C8 -166°, 0.034
- 5: O1-C2-O3-H15 -1°; O1-C2-C4-S5 -7°; C2-C4-S5-S6 -179°; C4-S5-S6-C7 -91°; S5-S6-C7-C8 57°, 0.036